## Conformers of NCCC(=O)Nc1cccc(S)c1, computed (gas phase, atoms numbered as in the SMILES, hydrogens last, ±0.1 kcal/mol)

conformer,shape,ΔE (kcal/mol)
1,H14-N1-C2-C3 -175°; N1-C2-C3-C4 71°; C2-C3-C4-O5 144°; C3-C4-N6-C7 -179°; C4-N6-C7-C8 178°; hydrogen bond N6-H···N1 1.98 Å,0.00
2,H14-N1-C2-C3 69°; N1-C2-C3-C4 71°; C2-C3-C4-O5 144°; C3-C4-N6-C7 -180°; C4-N6-C7-C8 0°; hydrogen bond N6-H···N1 1.97 Å,0.42
3,H14-N1-C2-C3 -75°; N1-C2-C3-C4 65°; C2-C3-C4-O5 11°; C3-C4-N6-C7 -178°; C4-N6-C7-C8 178°,2.07
4,H14-N1-C2-C3 -153°; N1-C2-C3-C4 -64°; C2-C3-C4-O5 -102°; C3-C4-N6-C7 -176°; C4-N6-C7-C8 173°,2.25
5,H14-N1-C2-C3 153°; N1-C2-C3-C4 63°; C2-C3-C4-O5 102°; C3-C4-N6-C7 174°; C4-N6-C7-C8 10°,2.71